# Proton affinities (calculated, isolated molecules, 298.15 K, from a machine-learned potential, ±0.6 kcal/mol)

## CC(C)CCc1cccc(C(N)=O)c1

ion formed,atom,proton affinity (kcal/mol)
CC(C)CCc1cccc(C(N)=[OH+])c1,O,215.8

## CC(C)CCc1cccc(CN)c1

ion formed,atom,proton affinity (kcal/mol)
CC(C)CCc1cccc(C[NH3+])c1,N,222.8

## CC(C)CCc1cccc(N(C)C)c1

ion formed,atom,proton affinity (kcal/mol)
CC(C)CCc1cccc([NH+](C)C)c1,N,227.7

## CC(C)CCc1cccc(N)c1

ion formed,atom,proton affinity (kcal/mol)
CC(C)CCc1cccc([NH3+])c1,N,212.9